**Conformers (computed, isolated molecules, atoms numbered as in the SMILES, hydrogens last, ±0.1 kcal/mol)**

CC(C)CC(=O)OO[N+](=O)[O-]

conformer: shape | energy above the lowest (kcal/mol)
1: C1-C2-C4-C5 172°; C2-C4-C5-O6 -45°; C4-C5-O7-O8 175°; C5-O7-O8-N9 82°; O7-O8-N9-O10 180° | 0.00
2: C1-C2-C4-C5 66°; C2-C4-C5-O6 27°; C4-C5-O7-O8 -179°; C5-O7-O8-N9 81°; O7-O8-N9-O10 -1° | 0.22
3: C1-C2-C4-C5 -176°; C2-C4-C5-O6 -97°; C4-C5-O7-O8 -179°; C5-O7-O8-N9 81°; O7-O8-N9-O10 179° | 0.34
4: C1-C2-C4-C5 58°; C2-C4-C5-O6 -109°; C4-C5-O7-O8 -175°; C5-O7-O8-N9 -82°; O7-O8-N9-O10 1° | 0.82
5: C1-C2-C4-C5 69°; C2-C4-C5-O6 85°; C4-C5-O7-O8 -176°; C5-O7-O8-N9 -81°; O7-O8-N9-O10 0° | 1.00

N#Cc1ccc(-c2cccc(/C=C/CN)c2)cc1

1: C5-C6-C7-C8 142°; C10-C11-C12-C13 -169°; C12-C13-C14-N15 -123°; C13-C14-N15-H28 66° | 0.00
2: C5-C6-C7-C8 -38°; C10-C11-C12-C13 11°; C12-C13-C14-N15 -126°; C13-C14-N15-H28 67° | 0.04
3: C5-C6-C7-C8 -39°; C10-C11-C12-C13 -8°; C12-C13-C14-N15 -124°; C13-C14-N15-H28 67° | 0.04
4: C5-C6-C7-C8 39°; C10-C11-C12-C13 -169°; C12-C13-C14-N15 -126°; C13-C14-N15-H28 68° | 0.04
5: C5-C6-C7-C8 -143°; C10-C11-C12-C13 162°; C12-C13-C14-N15 -125°; C13-C14-N15-H28 68° | 0.09